**Proton affinities, calculated (gas phase, 298.15 K, ±2 kJ/mol)**

CC1CCCC(C(C)C)O1

ion formed	atom	proton affinity (kJ/mol)
CC1CCCC(C(C)C)[OH+]1	O	864

CC1CCCC(C(N)=O)O1

ion formed	atom	proton affinity (kJ/mol)
CC1CCCC(C(N)=[OH+])O1	O	901
CC1CCCC(C(N)=O)[OH+]1	O	865

CC1CCCC(C=O)O1

ion formed	atom	proton affinity (kJ/mol)
CC1CCCC(C=O)[OH+]1	O	837
CC1CCCC(C=[OH+])O1	O	834

CC1CCCC(CN)O1

ion formed	atom	proton affinity (kJ/mol)
CC1CCCC(C[NH3+])O1	N	949

CC1CCCC(Cl)O1

ion formed	atom	proton affinity (kJ/mol)
CC1CCCC(Cl)[OH+]1	O	806

CC1CCCC(F)O1

ion formed	atom	proton affinity (kJ/mol)
CC1CCCC(F)[OH+]1	O	808

CC1CCCC(N)O1

ion formed	atom	proton affinity (kJ/mol)
CC1CCCC([NH3+])O1	N	916

CC1CCCCO1

ion formed	atom	proton affinity (kJ/mol)
CC1CCCC[OH+]1	O	841